**Bond lengths and angles, computed (isolated molecules, atoms numbered as in the SMILES, hydrogens last)**

**O=[N+]([O-])/N=C/C=C\C(F)F**

bond    length (Å)
O1=N2   1.216
N2-O3   1.207
N2-N4   1.451
N4=C5   1.281
C5-C6   1.455
C6=C7   1.338
C7-C8   1.495
C8-F9   1.357
C8-F10  1.356

angle      value (degrees)
O1-N2-O3   127.6
O1-N2-N4   118.4
O3-N2-N4   114.0
N2-N4-C5   111.5
N4-C5-C6   116.8
C5-C6-C7   126.7
C6-C7-C8   128.3
C7-C8-F9   108.6
C7-C8-F10  112.5
F9-C8-F10  107.2

**CCCCCC(C)=O**

bond   length (Å)
C1-C2  1.522
C2-C3  1.521
C3-C4  1.523
C4-C5  1.519
C5-C6  1.515
C6-C7  1.508
C6=O8  1.211

angle     value (degrees)
C1-C2-C3  112.5
C2-C3-C4  112.7
C3-C4-C5  112.8
C4-C5-C6  113.9
C5-C6-C7  116.2
C5-C6-O8  122.1
C7-C6-O8  121.7

**O=C(Nc1cccnn1)c1ncnc2c3c(cnc12)NCCCC3**

bond     length (Å)
O1=C2    1.212
C2-N3    1.361
N3-C4    1.390
C4:C5    1.401
C5:C6    1.375
C6:C7    1.393
C7:N8    1.329
N8:N9    1.327
C2-C10   1.532
C10:N11  1.315
N11:C12  1.350
C12:N13  1.311
N13:C14  1.359
C14:C15  1.425
C15:C16  1.382
C16:C17  1.422
C17:N18  1.305
N18:C19  1.361
C16-N20  1.392
N20-C21  1.468
C21-C22  1.517
C22-C23  1.520
C23-C24  1.529
N9:C4    1.336
C19:C10  1.426
C19:C14  1.415
C24-C15  1.500

angle       value (degrees)
O1-C2-N3    124.8
O1-C2-C10   119.9
N3-C2-C10   115.2
C2-N3-C4    127.1
N3-C4-C5    124.6
N3-C4-N9    112.0
C5-C4-N9    123.4
C4-C5-C6    115.8
C5-C6-C7    118.3
C6-C7-N8    123.1
C7-N8-N9    119.3
N8-N9-C4    120.1
C2-C10-N11  113.2
C2-C10-C19  126.1